# Computed conformers (gas phase, atoms numbered as in the SMILES, hydrogens last, machine-learned potential, ±0.4 kJ/mol)

## NC(=O)[C@@]12CCCC[C@H]1CCN2

conformer: shape | ΔE (kJ/mol)
- 1: H13-N1-C2-O3 2°; N1-C2-C4-C5 102°; C2 on C4 axial; N12 on C4 equatorial; C10 on C9 equatorial | 0.00
- 2: H13-N1-C2-O3 165°; N1-C2-C4-C5 47°; C2 on C4 axial; N12 on C4 equatorial; C10 on C9 equatorial | 16.18
- 3: H13-N1-C2-O3 -2°; N1-C2-C4-C5 -133°; C2 on C4 axial; N12 on C4 equatorial; C10 on C9 equatorial | 21.87
- 4: H13-N1-C2-O3 -8°; N1-C2-C4-C5 124°; C2 on C4 axial; N12 on C4 equatorial; C10 on C9 equatorial | 22.57

## N#CC[C@@H]1CCOC1=O

conformer: shape; ΔE (kJ/mol)
- 1: C2-C3-C4-C5 -64°; 0.00
- 2: C2-C3-C4-C5 49°; 2.54
- 3: C2-C3-C4-C5 49°; 6.12
- 4: C2-C3-C4-C5 -66°; 6.12
- 5: C2-C3-C4-C5 -167°; 11.76

## O=C(CCF)OCC(F)F

conformer: shape | ΔE (kJ/mol)
- 1: O1-C2-C3-C4 -36°; C2-C3-C4-F5 -68°; O1-C2-O6-C7 1°; C2-O6-C7-C8 -79°; O6-C7-C8-F9 -177° | 0.00
- 2: O1-C2-C3-C4 -36°; C2-C3-C4-F5 -68°; O1-C2-O6-C7 -1°; C2-O6-C7-C8 80°; O6-C7-C8-F9 63° | 0.04
- 3: O1-C2-C3-C4 41°; C2-C3-C4-F5 67°; O1-C2-O6-C7 0°; C2-O6-C7-C8 -178°; O6-C7-C8-F9 -67° | 1.41
- 4: O1-C2-C3-C4 -126°; C2-C3-C4-F5 59°; O1-C2-O6-C7 1°; C2-O6-C7-C8 82°; O6-C7-C8-F9 -180° | 2.00
- 5: O1-C2-C3-C4 -1°; C2-C3-C4-F5 178°; O1-C2-O6-C7 1°; C2-O6-C7-C8 177°; O6-C7-C8-F9 -68° | 2.56

## OCCNNc1cnncn1

- 1: H12-O1-C2-C3 41°; O1-C2-C3-N4 -58°; C2-C3-N4-N5 -79°; C3-N4-N5-C6 -89°; N4-N5-C6-C7 -171° | 0.00
- 2: H12-O1-C2-C3 26°; O1-C2-C3-N4 55°; C2-C3-N4-N5 -143°; C3-N4-N5-C6 75°; N4-N5-C6-C7 174°; hydrogen bond O1-H···N11 2.14 Å; hydrogen bond N4-H···O1 2.28 Å | 1.21
- 3: H12-O1-C2-C3 174°; O1-C2-C3-N4 -62°; C2-C3-N4-N5 173°; C3-N4-N5-C6 132°; N4-N5-C6-C7 -11° | 3.96
- 4: H12-O1-C2-C3 -76°; O1-C2-C3-N4 -61°; C2-C3-N4-N5 68°; C3-N4-N5-C6 100°; N4-N5-C6-C7 20°; hydrogen bond N5-H···O1 2.16 Å | 5.04